Conformers, calculated (isolated molecules, atoms numbered as in the SMILES, hydrogens last, machine-learned potential, ±0.4 kJ/mol)

Nc1nc(S(=O)(=O)N[C@H]2[C@@H]3CCC[C@@H]3C[C@@H]3CC[C@@H]32)cs1:

| conformer | shape | relative energy (kJ/mol) |
| --- | --- | --- |
| 1 | H22-N1-C2-N3 -151°; N3-C4-S5-O6 -56°; C4-S5-N8-C9 70°; S5-N8-C9-C10 134° | 0.0 |
| 2 | H22-N1-C2-N3 -153°; N3-C4-S5-O6 -170°; C4-S5-N8-C9 -54°; S5-N8-C9-C10 162° | 1.2 |
| 3 | H22-N1-C2-N3 -150°; N3-C4-S5-O6 171°; C4-S5-N8-C9 71°; S5-N8-C9-C10 131° | 1.7 |
| 4 | H22-N1-C2-N3 -153°; N3-C4-S5-O6 43°; C4-S5-N8-C9 70°; S5-N8-C9-C10 116° | 7.2 |
| 5 | H22-N1-C2-N3 -19°; N3-C4-S5-O6 60°; C4-S5-N8-C9 -60°; S5-N8-C9-C10 142° | 15.0 |

C#C[C@@H]1N[C@H]1c1ccc([N+](=O)[O-])cc1:

| conformer | shape | relative energy (kJ/mol) |
| --- | --- | --- |
| 1 | N4-C5-C6-C7 -170°; C8-C9-N10-O11 179° | 0.0 |
| 2 | N4-C5-C6-C7 118°; C8-C9-N10-O11 1° | 16.7 |